Computed reaction enthalpies from bond strengths (isolated molecules, 298.15 K, bond dissociation enthalpies in kJ/mol, from a machine-learned potential, ±2 kJ/mol)

FC(F)CSC[SiH3] + ClCl (chlorine) → FC(F)(Cl)CSC[SiH3] + Cl (hydrogen chloride)
Broken: C-H in FC(F)CSC[SiH3] 423, Cl-Cl in ClCl (chlorine) 242
Formed: C-Cl in FC(F)(Cl)CSC[SiH3] 355, H-Cl in Cl (hydrogen chloride) 431
ΔH = 665 - 786 = -121 kJ/mol

O=CC1CC(=O)N(Br)C1 + ClCl (chlorine) → O=CCl + O=C1CC(Cl)CN1Br
Broken: C-C in O=CC1CC(=O)N(Br)C1 337, Cl-Cl in ClCl (chlorine) 242
Formed: C-Cl in O=CCl 347, C-Cl in O=C1CC(Cl)CN1Br 344
ΔH = 579 - 691 = -112 kJ/mol

CC(=O)Oc1cc(C(C)C)n[nH]1 + N (ammonia) → CN (methylamine) + CCc1cc(OC(C)=O)[nH]n1
Broken: C-C in CC(=O)Oc1cc(C(C)C)n[nH]1 329, N-H in N (ammonia) 449
Formed: C-N in CN (methylamine) 352, C-H in CCc1cc(OC(C)=O)[nH]n1 373
ΔH = 778 - 725 = 53 kJ/mol